Conformers of NS(=O)(=O)c1cncc(N[C@@H]2CS2)c1, calculated (gas phase, atoms numbered as in the SMILES, hydrogens last, ±0.4 kJ/mol):

conformer  shape                                                                       ΔE (kJ/mol)
1          H15-N1-S2-O3 3°; N1-S2-C5-C6 96°; C8-C9-N10-C11 -171°; C9-N10-C11-C12 152°  0.00
2          H15-N1-S2-O3 2°; N1-S2-C5-C6 88°; C8-C9-N10-C11 -172°; C9-N10-C11-C12 153°  0.06
3          H15-N1-S2-O3 3°; N1-S2-C5-C6 -83°; C8-C9-N10-C11 8°; C9-N10-C11-C12 154°    2.62